# Conformers (calculated, gas phase, atoms numbered as in the SMILES, hydrogens last, ±0.4 kJ/mol)

## O=C(Nc1ncn[nH]1)Nc1cccc2[nH]cnc12

conformer	shape	relative energy (kJ/mol)
1	O1-C2-N3-C4 0°; C2-N3-C4-N5 -180°; O1-C2-N9-C10 0°; C2-N9-C10-C11 0°; hydrogen bond N8-H···O1 2.11 Å	0.0
2	O1-C2-N3-C4 0°; C2-N3-C4-N5 180°; O1-C2-N9-C10 179°; C2-N9-C10-C11 -180°; hydrogen bond N3-H···N17 1.73 Å; hydrogen bond N8-H···O1 2.07 Å	1.2
3	O1-C2-N3-C4 0°; C2-N3-C4-N5 -179°; O1-C2-N9-C10 177°; C2-N9-C10-C11 43°; hydrogen bond N8-H···O1 2.09 Å	7.4
4	O1-C2-N3-C4 179°; C2-N3-C4-N5 0°; O1-C2-N9-C10 0°; C2-N9-C10-C11 0°; hydrogen bond N9-H···N5 1.94 Å	13.8
5	O1-C2-N3-C4 156°; C2-N3-C4-N5 173°; O1-C2-N9-C10 -34°; C2-N9-C10-C11 54°; hydrogen bond N8-H···N17 2.04 Å	21.5

## O=C(Nc1ncn[nH]1)c1cncn1/C=N/O

conformer	shape	relative energy (kJ/mol)
1	O1-C2-N3-C4 2°; C2-N3-C4-N5 180°; O1-C2-C9-C10 -167°; C12-N13-C14-N15 -11°; C14-N15-O16-H23 178°; hydrogen bond N8-H···O1 2.12 Å	0.0
2	O1-C2-N3-C4 0°; C2-N3-C4-N5 -180°; O1-C2-C9-C10 0°; C12-N13-C14-N15 -180°; C14-N15-O16-H23 179°; hydrogen bond N3-H···N15 1.80 Å; hydrogen bond N8-H···O1 2.11 Å	4.5
3	O1-C2-N3-C4 2°; C2-N3-C4-N5 -180°; O1-C2-C9-C10 -135°; C12-N13-C14-N15 -140°; C14-N15-O16-H23 178°; hydrogen bond N8-H···O1 2.12 Å	17.0
4	O1-C2-N3-C4 0°; C2-N3-C4-N5 178°; O1-C2-C9-C10 -30°; C12-N13-C14-N15 -37°; C14-N15-O16-H23 177°; hydrogen bond N8-H···O1 2.12 Å	20.7

## O=C(Nc1ncn[nH]1)c1cncn1/C=N\O

conformer	shape	relative energy (kJ/mol)
1	O1-C2-N3-C4 4°; C2-N3-C4-N5 178°; O1-C2-C9-C10 -163°; C12-N13-C14-N15 0°; C14-N15-O16-H23 180°; hydrogen bond N8-H···O1 2.13 Å	0.0
2	O1-C2-N3-C4 -1°; C2-N3-C4-N5 179°; O1-C2-C9-C10 142°; C12-N13-C14-N15 125°; C14-N15-O16-H23 179°; hydrogen bond N8-H···O1 2.12 Å	12.0
3	O1-C2-N3-C4 0°; C2-N3-C4-N5 178°; O1-C2-C9-C10 -32°; C12-N13-C14-N15 -36°; C14-N15-O16-H23 -177°; hydrogen bond N8-H···O1 2.12 Å	18.8
4	O1-C2-N3-C4 8°; C2-N3-C4-N5 174°; O1-C2-C9-C10 29°; C12-N13-C14-N15 -131°; C14-N15-O16-H23 -180°; hydrogen bond N8-H···O1 2.11 Å	21.6